**Enthalpies of isomers of C14H24FNS (calculated, gas phase, 298.15 K, from a machine-learned potential, ±0.03 eV)**

{"isomer": "C[C@@]12CCCC[C@@H]1C[C@@H]2NC[C@]1(F)CCSC1", "delta_h_relative_to_the_lowest_isomer_listed_ev": 0.000}
{"isomer": "C=C[C@@]12CSCN[C@H]1CCCC[C@@]2(F)C(C)C", "delta_h_relative_to_the_lowest_isomer_listed_ev": 0.541}